**Calculated bonds broken and formed (isolated molecules, 298.15 K, bond dissociation enthalpies in kcal/mol, from a machine-learned potential, ±0.5 kcal/mol)**

CSCCC(C)[N+](=O)[O-] + hydrogen, [H][H] → CSCCC[N+](=O)[O-] + methane, C; broken C-C in CSCCC(C)[N+](=O)[O-] 88.0, H-H in hydrogen, [H][H] 104.1; formed C-H in CSCCC[N+](=O)[O-] 96.4, C-H in methane, C 104.7; ΔH 192.1 - 201.1 = -9.0 kcal/mol

acetamidocyclopropane, CC(=O)NC1CC1 + chlorine, ClCl → hydrogen chloride, Cl + CC(=O)NC1CC1Cl; broken H-C in acetamidocyclopropane, CC(=O)NC1CC1 109.1, Cl-Cl in chlorine, ClCl 57.8; formed H-Cl in hydrogen chloride, Cl 103.0, C-Cl in CC(=O)NC1CC1Cl 91.7; ΔH 166.9 - 194.7 = -27.8 kcal/mol